Calculated reaction enthalpies from bond strengths (isolated molecules, 298.15 K, bond dissociation enthalpies in kJ/mol, machine-learned potential, ±1.9 kJ/mol):

COOCC(=O)O + S → CS + O=C(O)COO: ΔH -14.3 kJ/mol
  broken: C-O in COOCC(=O)O 294.8, S-H in S 380.5
  formed: C-S in CS 311.1, O-H in O=C(O)COO 378.5